**Reaction enthalpies from bond strengths, computed (gas phase, 298.15 K, bond dissociation enthalpies in kJ/mol, machine-learned potential, ±2 kJ/mol)**

CC(C)c1nc(C#N)c[nH]1 + F -> CC(C)c1nc(F)c[nH]1 + C#N; broken C-C in CC(C)c1nc(C#N)c[nH]1 580.4, F-H in F 570.3; formed C-F in CC(C)c1nc(F)c[nH]1 542.4, C-H in C#N 528.3; ΔH 1150.7 - 1070.7 = 80.0 kJ/mol